A relaxed molecule: calculated positions (Å); atoms in the order of the SMILES, hydrogens last

**CC(=O)CC[C@@H](CN)[C@H]1CO1**

Bonds of each atom but hydrogen, with their lengths:
C1: C2 1.506, H12 1.085, H13 1.090, H14 1.091
C2: C1 1.506, O3 1.213, C4 1.514
O3: C2 1.213
C4: C2 1.514, C5 1.523, H15 1.093, H16 1.095
C5: C4 1.523, C6 1.530, H17 1.091, H18 1.092
C6: C5 1.530, C7 1.529, C9 1.504, H19 1.096
C7: C6 1.529, N8 1.458, H20 1.099, H21 1.090
N8: C7 1.458, H22 1.012, H23 1.009
C9: C6 1.504, C10 1.460, O11 1.432, H24 1.083
C10: C9 1.460, O11 1.431, H25 1.082, H26 1.084
O11: C9 1.432, C10 1.431

Angles: C1–C2–O3 122°, C1–C2–C4 116°, O3–C2–C4 122°, C2–C4–C5 116°, C4–C5–C6 114°, C5–C6–C7 114°, C5–C6–C9 110°, C7–C6–C9 110°, C6–C7–N8 111°, C6–C9–C10 121°, C6–C9–O11 115°, C10–C9–O11 59°, C9–C10–O11 59°, C9–O11–C10 61°

26
CC(=O)CC[C@@H](CN)[C@H]1CO1
C -1.007 0.772 -3.319
C -0.116 0.075 -2.325
O 0.049 -1.126 -2.354
C 0.588 0.964 -1.322
C 1.088 0.268 -0.063
C 0.019 0.124 1.022
C -1.126 -0.816 0.643
N -0.638 -2.167 0.393
C 0.650 -0.339 2.306
C 1.113 0.619 3.306
O -0.116 -0.091 3.490
H -1.303 0.085 -4.105
H -0.502 1.640 -3.743
H -1.894 1.139 -2.801
H -0.063 1.807 -1.077
H 1.429 1.395 -1.876
H 1.491 -0.711 -0.325
H 1.914 0.850 0.351
H -0.414 1.112 1.217
H -1.683 -0.391 -0.204
H -1.815 -0.848 1.487
H -0.272 -2.233 -0.548
H -1.394 -2.831 0.465
H 1.105 -1.321 2.278
H 1.903 0.347 3.993
H 0.997 1.679 3.111